Deprotonation enthalpies (computed, isolated molecules, 298.15 K, ±1.8 kJ/mol):

**CS(=O)(=O)C(N)(O)CF**

ion formed: atom | deprotonation enthalpy (kJ/mol)
- CS(=O)(=O)C([NH-])(O)CF: N | 1488.6
- [CH2-]S(=O)(=O)C(N)(O)CF: C | 1492.3

**CNCCO**

- CNCC[O-]: O | 1562.5
- C[N-]CCO: N | 1595.8